Computed reaction enthalpies from bond strengths (gas phase, 298.15 K, bond dissociation enthalpies in kJ/mol, ±2 kJ/mol)

COC(=O)c1cccc(OC)c1 + O → CO + COc1cccc(C(=O)O)c1; broken C-O in COC(=O)c1cccc(OC)c1 366, O-H in O 496; formed C-O in CO 384, O-H in COc1cccc(C(=O)O)c1 458; ΔH 862 - 842 = 20 kJ/mol

FC(F)(F)C1CCCC1C(F)(F)F + Cl → FC(F)(F)C1CCCC1Cl + FC(F)F; broken C-C in FC(F)(F)C1CCCC1C(F)(F)F 397, Cl-H in Cl 431; formed C-Cl in FC(F)(F)C1CCCC1Cl 343, C-H in FC(F)F 446; ΔH 828 - 789 = 39 kJ/mol